Calculated bond dissociation enthalpies (gas phase, 298.15 K, some bonds left out, from a machine-learned potential, ±0.5 kcal/mol):

CC(=O)Nc1nc(C(C)C)c[nH]1:

bond: radicals formed, bond dissociation enthalpy (kcal/mol)
C-C: C[CH]c1c[nH]c(NC(C)=O)n1 + methyl radical ([CH3]), 77.7
C-N: acetyl radical (C[C]=O) + CC(C)c1c[nH]c([NH])n1, 80.4
C-H: C[C](C)c1c[nH]c(NC(C)=O)n1 + hydrogen atom ([H]), 86.3
N-H: CC(=O)NC1=NC(C(C)C)=C[N]1 + hydrogen atom ([H]), 88.4
C-C: methyl radical ([CH3]) + CC(C)c1c[nH]c(N[C]=O)n1, 91.1
N-H: CC(=O)[N]c1nc(C(C)C)c[nH]1 + hydrogen atom ([H]), 91.9
C-H: [CH2]C(=O)Nc1nc(C(C)C)c[nH]1 + hydrogen atom ([H]), 97.7
C-H: [CH2]C(C)c1c[nH]c(NC(C)=O)n1 + hydrogen atom ([H]), 102.2
C-C: CC(=O)Nc1n[c]c[nH]1 + isopropyl radical (C[CH]C), 108.2
C-N: CC([NH])=O + CC(C)c1c[nH][c]n1, 120.5
C-H: CC(=O)Nc1nc(C(C)C)[c][nH]1 + hydrogen atom ([H]), 120.6

COc1ccc(CCCl)cc1:

C-O: methyl radical ([CH3]) + [O]c1ccc(CCCl)cc1, 64.7
C-C: [CH2]c1ccc(OC)cc1 + [CH2]Cl, 76.5
C-Cl: [CH2]Cc1ccc(OC)cc1 + chlorine atom ([Cl]), 85.7
C-H: COc1ccc([CH]CCl)cc1 + hydrogen atom ([H]), 87.7
C-H: [CH2]Oc1ccc(CCCl)cc1 + hydrogen atom ([H]), 97.7
C-H: COc1ccc(C[CH]Cl)cc1 + hydrogen atom ([H]), 98.0
C-O: methoxy radical (C[O]) + ClCCc1cc[c]cc1, 101.9
C-C: COc1cc[c]cc1 + [CH2]CCl, 103.6
C-H: COc1c[c]c(CCCl)cc1 + hydrogen atom ([H]), 112.5
C-H: COc1[c]cc(CCCl)cc1 + hydrogen atom ([H]), 112.6

CP(C)n1cnc(N)n1:

N-P: C[P]C + NC1=N[N]C=N1, 73.7
C-P: methyl radical ([CH3]) + C[P]n1cnc(N)n1, 74.5
N-H: CP(C)n1cnc([NH])n1 + hydrogen atom ([H]), 95.4
C-H: [CH2]P(C)n1cnc(N)n1 + hydrogen atom ([H]), 100.0
C-N: CP(C)n1cn[c]n1 + amino radical ([NH2]), 113.2
C-H: CP(C)n1[c]nc(N)n1 + hydrogen atom ([H]), 118.4

O=CC(C=O)Cc1ccco1:

C-C: O=C[CH]C=O + [CH2]c1ccco1, 62.8
C-C: formyl radical ([CH]=O) + O=C[CH]Cc1ccco1, 71.6
C-H: O=CC([CH]c1ccco1)C=O + hydrogen atom ([H]), 84.2
C-H: O=C[C](C=O)Cc1ccco1 + hydrogen atom ([H]), 84.7
C-H: O=[C]C(C=O)Cc1ccco1 + hydrogen atom ([H]), 88.8
C-C: [CH2]C(C=O)C=O + [c]1ccco1, 112.1
C-H: O=CC(C=O)Cc1c[c]co1 + hydrogen atom ([H]), 119.9
C-H: O=CC(C=O)Cc1cc[c]o1 + hydrogen atom ([H]), 119.9
C-H: O=CC(C=O)Cc1[c]cco1 + hydrogen atom ([H]), 120.2

CCCc1c[nH]cn1:

C-C: ethyl radical ([CH2]C) + [CH2]c1c[nH]cn1, 78.1
C-H: CC[CH]c1c[nH]cn1 + hydrogen atom ([H]), 89.1
C-C: methyl radical ([CH3]) + [CH2]Cc1c[nH]cn1, 90.1
N-H: CCCC1=C[N]C=N1 + hydrogen atom ([H]), 93.6
C-H: C[CH]Cc1c[nH]cn1 + hydrogen atom ([H]), 99.4
C-H: [CH2]CCc1c[nH]cn1 + hydrogen atom ([H]), 101.2
C-C: [CH2]CC + [c]1c[nH]cn1, 108.9
C-H: CCCc1c[nH][c]n1 + hydrogen atom ([H]), 116.2
C-H: CCCc1[c][nH]cn1 + hydrogen atom ([H]), 120.3

C=CC(C)S(=O)(=O)C1(O)CCCCC1N(N)C[N+](=O)[O-]:

C-S: C=C[CH]C + NN(C[N+](=O)[O-])C1CCCCC1(O)[S](=O)=O, 48.2
C-N: C=CC(C)S(=O)(=O)C1(O)[CH]CCCC1 + N[N]C[N+](=O)[O-], 64.3
C-S: C=CC(C)[S](=O)=O + NN(C[N+](=O)[O-])C1CCCC[C]1O, 65.2
C-N: C=CC(C)S(=O)(=O)C1(O)CCCCC1[N]N + [CH2][N+](=O)[O-], 66.8
N-N: C=CC(C)S(=O)(=O)C1(O)CCCCC1[N]C[N+](=O)[O-] + amino radical ([NH2]), 67.8
C-C: C=C[CH]S(=O)(=O)C1(O)CCCCC1N(N)C[N+](=O)[O-] + methyl radical ([CH3]), 77.5
C-H: C=C[C](C)S(=O)(=O)C1(O)CCCCC1N(N)C[N+](=O)[O-] + hydrogen atom ([H]), 80.7
N-H: C=CC(C)S(=O)(=O)C1(O)CCCCC1N([NH])C[N+](=O)[O-] + hydrogen atom ([H]), 84.7
C-H: C=CC(C)S(=O)(=O)C1(O)CCCCC1N(N)[CH][N+](=O)[O-] + hydrogen atom ([H]), 87.4
C-H: C=CC(C)S(=O)(=O)C1(O)CCCC[C]1N(N)C[N+](=O)[O-] + hydrogen atom ([H]), 92.9
C-O: C=CC(C)S(=O)(=O)[C]1CCCCC1N(N)C[N+](=O)[O-] + hydroxyl radical ([OH]), 94.9
C-H: C=CC(C)S(=O)(=O)C1(O)[CH]CCCC1N(N)C[N+](=O)[O-] + hydrogen atom ([H]), 95.8
C-C: vinyl radical ([CH]=C) + C[CH]S(=O)(=O)C1(O)CCCCC1N(N)C[N+](=O)[O-], 98.2
C-H: C=CC(C)S(=O)(=O)C1(O)CCC[CH]C1N(N)C[N+](=O)[O-] + hydrogen atom ([H]), 100.1
C-H: C=CC(C)S(=O)(=O)C1(O)CC[CH]CC1N(N)C[N+](=O)[O-] + hydrogen atom ([H]), 101.3
C-H: C=CC(C)S(=O)(=O)C1(O)C[CH]CCC1N(N)C[N+](=O)[O-] + hydrogen atom ([H]), 101.7
C-H: [CH2]C(C=C)S(=O)(=O)C1(O)CCCCC1N(N)C[N+](=O)[O-] + hydrogen atom ([H]), 102.9
O-H: C=CC(C)S(=O)(=O)C1([O])CCCCC1N(N)C[N+](=O)[O-] + hydrogen atom ([H]), 103.6
C-H: C=[C]C(C)S(=O)(=O)C1(O)CCCCC1N(N)C[N+](=O)[O-] + hydrogen atom ([H]), 107.4
C-H: [CH]=CC(C)S(=O)(=O)C1(O)CCCCC1N(N)C[N+](=O)[O-] + hydrogen atom ([H]), 112.8